Conformers (calculated, isolated molecules, atoms numbered as in the SMILES, hydrogens last, ±0.1 kcal/mol)

O=C(NO)NBr

| conformer | shape | energy above the lowest (kcal/mol) |
| --- | --- | --- |
| 1 | O1-C2-N3-O4 159°; C2-N3-O4-H8 122°; O1-C2-N5-Br6 -17° | 0.00 |
| 2 | O1-C2-N3-O4 14°; C2-N3-O4-H8 -6°; O1-C2-N5-Br6 157°; hydrogen bond O4-H···O1 1.96 Å | 0.82 |
| 3 | O1-C2-N3-O4 -10°; C2-N3-O4-H8 1°; O1-C2-N5-Br6 -16°; hydrogen bond O4-H···O1 1.95 Å | 2.14 |
| 4 | O1-C2-N3-O4 145°; C2-N3-O4-H8 113°; O1-C2-N5-Br6 138° | 2.46 |
| 5 | O1-C2-N3-O4 -164°; C2-N3-O4-H8 66°; O1-C2-N5-Br6 -20° | 2.53 |

N#Cc1ccc(C(=N)CC(=O)O)cc1

| conformer | shape | energy above the lowest (kcal/mol) |
| --- | --- | --- |
| 1 | C5-C6-C7-N8 -139°; C6-C7-C9-C10 -173°; C7-C9-C10-O11 171°; C9-C10-O12-H20 4°; hydrogen bond O12-H···N8 1.72 Å | 0.00 |
| 2 | C5-C6-C7-N8 -39°; C6-C7-C9-C10 -63°; C7-C9-C10-O11 -9°; C9-C10-O12-H20 178° | 0.39 |
| 3 | C5-C6-C7-N8 150°; C6-C7-C9-C10 -51°; C7-C9-C10-O11 130°; C9-C10-O12-H20 -180° | 0.52 |
| 4 | C5-C6-C7-N8 144°; C6-C7-C9-C10 90°; C7-C9-C10-O11 -19°; C9-C10-O12-H20 179° | 0.75 |

C[C@@H](Cl)CCc1ccccc1

| conformer | shape | energy above the lowest (kcal/mol) |
| --- | --- | --- |
| 1 | C1-C2-C4-C5 176°; C2-C4-C5-C6 -60°; C4-C5-C6-C7 102° | 0.00 |
| 2 | C1-C2-C4-C5 175°; C2-C4-C5-C6 -175°; C4-C5-C6-C7 -86° | 0.95 |
| 3 | C1-C2-C4-C5 64°; C2-C4-C5-C6 59°; C4-C5-C6-C7 66° | 1.30 |
| 4 | C1-C2-C4-C5 64°; C2-C4-C5-C6 175°; C4-C5-C6-C7 87° | 1.78 |
| 5 | C1-C2-C4-C5 -65°; C2-C4-C5-C6 72°; C4-C5-C6-C7 59° | 2.57 |

C=Cn1cnc(N(c2ccccc2C(=C)C)C(F)F)n1

| conformer | shape | energy above the lowest (kcal/mol) |
| --- | --- | --- |
| 1 | C1-C2-N3-C4 179°; N5-C6-N7-C8 172°; C6-N7-C8-C9 116°; C12-C13-C14-C15 124°; C6-N7-C17-F18 -107° | 0.00 |
| 2 | C1-C2-N3-C4 180°; N5-C6-N7-C8 -170°; C6-N7-C8-C9 71°; C12-C13-C14-C15 64°; C6-N7-C17-F18 156° | 1.18 |
| 3 | C1-C2-N3-C4 -180°; N5-C6-N7-C8 -20°; C6-N7-C8-C9 -74°; C12-C13-C14-C15 120°; C6-N7-C17-F18 -148° | 1.50 |
| 4 | C1-C2-N3-C4 180°; N5-C6-N7-C8 20°; C6-N7-C8-C9 -117°; C12-C13-C14-C15 53°; C6-N7-C17-F18 -133° | 1.85 |
| 5 | C1-C2-N3-C4 -179°; N5-C6-N7-C8 24°; C6-N7-C8-C9 69°; C12-C13-C14-C15 64°; C6-N7-C17-F18 159° | 1.96 |

C/C=C/CP(=O)(OC)OC

| conformer | shape | energy above the lowest (kcal/mol) |
| --- | --- | --- |
| 1 | C2-C3-C4-P5 112°; C3-C4-P5-O6 58°; C4-P5-O7-C8 -177°; C4-P5-O9-C10 101° | 0.00 |
| 2 | C2-C3-C4-P5 98°; C3-C4-P5-O6 -72°; C4-P5-O7-C8 173°; C4-P5-O9-C10 -104° | 0.81 |
| 3 | C2-C3-C4-P5 117°; C3-C4-P5-O6 -179°; C4-P5-O7-C8 -91°; C4-P5-O9-C10 175° | 0.83 |
| 4 | C2-C3-C4-P5 118°; C3-C4-P5-O6 178°; C4-P5-O7-C8 -176°; C4-P5-O9-C10 94° | 1.11 |
| 5 | C2-C3-C4-P5 110°; C3-C4-P5-O6 -62°; C4-P5-O7-C8 99°; C4-P5-O9-C10 -174° | 1.19 |

C=C/C=C/C(=O)CF

| conformer | shape | energy above the lowest (kcal/mol) |
| --- | --- | --- |
| 1 | C1-C2-C3-C4 180°; C3-C4-C5-O6 0°; C4-C5-C7-F8 0° | 0.00 |
| 2 | C1-C2-C3-C4 180°; C3-C4-C5-O6 168°; C4-C5-C7-F8 -36° | 1.39 |
| 3 | C1-C2-C3-C4 180°; C3-C4-C5-O6 0°; C4-C5-C7-F8 -180° | 1.83 |
| 4 | C1-C2-C3-C4 -180°; C3-C4-C5-O6 -180°; C4-C5-C7-F8 180° | 2.23 |
| 5 | C1-C2-C3-C4 27°; C3-C4-C5-O6 2°; C4-C5-C7-F8 0° | 3.11 |